# Deprotonation enthalpies (computed, gas phase, 298.15 K, ±2 kJ/mol)

## CNc1cnc2nc(OCO)ncc2n1

ion formed: atom, deprotonation enthalpy (kJ/mol)
C[N-]c1cnc2nc(OCO)ncc2n1: N, 1414

## C=Cc1cccc(NCC=O)c1

C=Cc1cccc(N[CH-]C=O)c1: C, 1466
C=Cc1cccc([N-]CC=O)c1: N, 1480

## COC1(Cl)CCC1C#Cc1nnc(S(=O)(=O)c2nnc[nH]2)o1

COC1(Cl)CCC1C#Cc1nnc(S(=O)(=O)c2nnc[n-]2)o1: N, 1304

## CC(=O)NC(CC=O)CCN

CC(=O)NC([CH-]C=O)CCN: C, 1448
CC(=O)[N-]C(CC=O)CCN: N, 1450
[CH2-]C(=O)NC(CC=O)CCN: C, 1543